# Bond lengths and angles, computed (isolated molecules, atoms numbered as in the SMILES, hydrogens last)

## Nc1ccc(/N=C/C=C/Oc2ccccc2)cc1

bond	length (Å)
N1-C2	1.400
C2:C3	1.397
C3:C4	1.386
C4:C5	1.395
C5-N6	1.409
N6=C7	1.280
C7-C8	1.446
C8=C9	1.337
C9-O10	1.358
O10-C11	1.377
C11:C12	1.390
C12:C13	1.388
C13:C14	1.393
C14:C15	1.389
C15:C16	1.392
C5:C17	1.396
C17:C18	1.388
C18:C2	1.395
C16:C11	1.389

angle	value (degrees)
N1-C2-C3	120.6
N1-C2-C18	120.7
C3-C2-C18	118.6
C2-C3-C4	120.6
C3-C4-C5	120.9
C4-C5-N6	118.0
C4-C5-C17	118.5
N6-C5-C17	123.5
C5-N6-C7	118.2
N6-C7-C8	121.3
C7-C8-C9	120.4
C8-C9-O10	121.4
C9-O10-C11	117.3
O10-C11-C12	116.5

## Nc1ccc(/N=C/C=C\Oc2ccccc2)cc1

bond	length (Å)
N1-C2	1.399
C2:C3	1.397
C3:C4	1.386
C4:C5	1.395
C5-N6	1.409
N6=C7	1.282
C7-C8	1.448
C8=C9	1.339
C9-O10	1.363
O10-C11	1.375
C11:C12	1.389
C12:C13	1.393
C13:C14	1.389
C14:C15	1.393
C15:C16	1.387
C5:C17	1.397
C17:C18	1.388
C18:C2	1.396
C16:C11	1.390

angle	value (degrees)
N1-C2-C3	120.6
N1-C2-C18	120.7
C3-C2-C18	118.6
C2-C3-C4	120.6
C3-C4-C5	121.0
C4-C5-N6	117.7
C4-C5-C17	118.4
N6-C5-C17	123.9
C5-N6-C7	118.2
N6-C7-C8	120.4
C7-C8-C9	123.6
C8-C9-O10	121.3
C9-O10-C11	117.5
O10-C11-C12	122.6

## Nc1ccc(/N=C\C=C\Oc2ccccc2)cc1

bond	length (Å)
N1-C2	1.402
C2:C3	1.394
C3:C4	1.389
C4:C5	1.395
C5-N6	1.413
N6=C7	1.281
C7-C8	1.454
C8=C9	1.341
C9-O10	1.355
O10-C11	1.389
C11:C12	1.386
C12:C13	1.391
C13:C14	1.391
C14:C15	1.391
C15:C16	1.391
C5:C17	1.394
C17:C18	1.387
C18:C2	1.396
C16:C11	1.386

angle	value (degrees)
N1-C2-C3	120.7
N1-C2-C18	120.7
C3-C2-C18	118.5
C2-C3-C4	120.7
C3-C4-C5	120.8
C4-C5-N6	122.4
C4-C5-C17	118.5
N6-C5-C17	119.0
C5-N6-C7	119.6
N6-C7-C8	128.1
C7-C8-C9	118.9
C8-C9-O10	127.1
C9-O10-C11	116.4
O10-C11-C12	118.9